Heats of reaction, calculated (isolated molecules, 298.15 K, machine-learned potential, ±0.03 eV)

| reaction | type | heat of reaction (eV) |
| --- | --- | --- |
| N + O=C(O)c1ccc(F)o1 ⇌ NC(=O)c1ccc(F)o1 + O | reverse of the hydrolysis of the C(=O)-N bond | -0.143 |
| Cc1ccc(F)o1 + NC=O ⇌ NC(=O)c1ccc(F)o1 + C | reverse of the exchange of groups with methane | -0.340 |
| NCc1oc(Br)cc1[N+](=O)[O-] + O ⇌ NCc1ccc(Br)o1 + O[N+](=O)[O-] | reverse of the nitration of the aromatic ring with nitric acid | 1.187 |
| NCc1cc([N+](=O)[O-])c(Br)o1 + O ⇌ NCc1ccc(Br)o1 + O[N+](=O)[O-] | reverse of the nitration of the aromatic ring with nitric acid | 1.081 |
| NCc1cc([N+](=O)[O-])c(C(=O)O)o1 + O ⇌ NCc1ccc(C(=O)O)o1 + O[N+](=O)[O-] | reverse of the nitration of the aromatic ring with nitric acid | 0.988 |
| NCc1ccco1 + O=C=O ⇌ NCc1ccc(C(=O)O)o1 | reverse of the loss of carbon dioxide | 0.202 |
| NCc1ccc(Cc2cccc([N+](=O)[O-])c2)o1 + O ⇌ NCc1ccc(Cc2ccccc2)o1 + O[N+](=O)[O-] | reverse of the nitration of the aromatic ring with nitric acid | 1.318 |
| CN + Cc1ccc(Cc2ccccc2)o1 ⇌ NCc1ccc(Cc2ccccc2)o1 + C | reverse of the exchange of groups with methane | -0.170 |
| Nc1ccc(-c2ccc([N+](=O)[O-])cc2)o1 + O ⇌ Nc1ccc(-c2ccccc2)o1 + O[N+](=O)[O-] | reverse of the nitration of the aromatic ring with nitric acid | 1.373 |
| Nc1ccc(-c2cccc(Cl)c2)o1 + Cl ⇌ Nc1ccc(-c2ccccc2)o1 + ClCl | reverse of the chlorination of the aromatic ring | 1.288 |
| Nc1ccc(C2(Cl)CC2)o1 + Cl ⇌ Nc1ccc(C2CC2)o1 + ClCl | reverse of the chlorination of a saturated carbon | 1.242 |
| CC(C)c1ccc(N)o1 ⇌ Nc1ccc(C2CC2)o1 + [H][H] | reverse of the opening of the three-membered ring with hydrogen | 1.620 |